Bond dissociation enthalpies of C#CCC(C)F, computed (isolated molecules, 298.15 K, from a machine-learned potential, ±1.8 kJ/mol)

| bond | radicals formed | bond dissociation enthalpy (kJ/mol) |
| --- | --- | --- |
| C-H | [C]#CCC(C)F + hydrogen atom ([H]) | 558 |
| C-C | [C]#C + [CH2]C(C)F | 528 |
| C-F | C#CC[CH]C + fluorine atom ([F]) | 484 |
| C-H | C#CCC([CH2])F + hydrogen atom ([H]) | 432 |
| C-H | C#CC[C](C)F + hydrogen atom ([H]) | 415 |
| C-C | C#CC[CH]F + methyl radical ([CH3]) | 392 |
| C-H | C#C[CH]C(C)F + hydrogen atom ([H]) | 380 |
| C-C | C#C[CH2] + C[CH]F | 336 |